Distorted molecules: computed positions (Å), displacements from the relaxed shape (Å), forces (eV/Å, ±0.009) and work on the way back, half of force times distance (eV); atoms in the order of the SMILES, hydrogens last

## C=C(C)CC(O)(O)C(C)C

{"atoms": ["C", "C", "C", "C", "C", "O", "O", "C", "C", "C", "H", "H", "H", "H", "H", "H", "H", "H", "H", "H", "H", "H", "H", "H", "H", "H"],
 "positions": [[-0.415, -2.826, 1.231], [0.178, -2.148, 0.241], [0.484, -2.752, -1.117], [0.692, -0.706, 0.425], [-0.38, 0.295, 0.002], [-1.618, 0.054, 0.615], [-0.499, 0.189, -1.378], [-0.041, 1.753, 0.438], [-1.046, 2.743, -0.029], [1.348, 2.135, -0.07], [-0.755, -3.869, 1.056], [-0.532, -2.364, 2.16], [0.099, -3.796, -1.162], [0.049, -2.13, -1.897], [1.573, -2.788, -1.279], [0.856, -0.551, 1.536], [1.601, -0.506, -0.106], [-1.71, -0.947, 0.552], [-1.236, 0.715, -1.649], [0.004, 1.741, 1.501], [-2.023, 2.418, 0.291], [-1.013, 2.847, -1.137], [-0.875, 3.734, 0.402], [1.438, 1.994, -1.168], [2.128, 1.581, 0.418], [1.514, 3.246, 0.159]],
 "displacements": [[-0.032, -0.009, 0.02], [-0.057, -0.004, 0.007], [-0.023, 0.004, -0.01], [0.013, 0.014, -0.02], [-0.001, -0.01, -0.013], [-0.002, 0.02, -0.007], [-0.006, 0.002, 0.015], [-0.031, 0.018, 0.004], [0.016, 0.012, 0.015], [-0.022, -0.012, -0.005], [-0.033, -0.035, -0.009], [0.009, 0.009, -0.025], [-0.002, -0.032, 0.009], [-0.032, 0.013, 0.001], [-0.01, 0.017, 0.003], [-0.029, -0.005, 0.036], [0.012, 0.023, 0.014], [0.04, -0.026, -0.027], [0.018, 0.001, 0.003], [0.018, 0.01, -0.025], [0.041, -0.01, 0.042], [0.016, 0.006, -0.006], [-0.014, 0.02, 0.022], [0.001, -0.024, -0.023], [-0.04, 0.01, 0.018], [-0.032, 0.048, -0.003]],
 "forces": [[0.072, -1.028, -1.734], [1.177, 0.356, -0.724], [-0.227, -0.677, 0.526], [-1.254, -0.743, 2.032], [-0.102, 1.516, 0.744], [-0.045, -2.4, -0.131], [0.662, -0.632, -0.604], [1.534, -0.919, -1.019], [-0.587, 0.474, -0.722], [-0.071, 1.807, -0.359], [0.213, 0.906, 0.313], [-0.317, 0.38, 1.403], [0.208, 0.766, -0.142], [0.007, -0.156, -0.063], [-0.347, 0.071, 0.084], [-0.016, -0.033, -1.238], [0.413, -0.133, -0.315], [-0.222, 1.703, 0.263], [-0.674, 0.476, -0.194], [-0.148, -0.042, 0.986], [-0.486, 0.057, -0.134], [-0.126, -0.007, 0.668], [0.129, -0.143, -0.102], [-0.108, 0.104, 0.655], [0.388, -0.21, 0.186], [-0.074, -1.494, -0.381]],
 "work": [[0.014], [0.037], [0.001], [0.034], [0.012], [0.023], [0.007], [0.034], [0.007], [0.009], [0.021], [0.017], [0.013], [0.001], [-0.002], [0.022], [0.001], [0.03], [0.006], [0.014], [0.013], [0.003], [0.003], [0.009], [0.007], [0.034]]}

Sum of the work: 0.372 eV. Energy above the relaxed shape: 0.377 eV

## CO[C@H](C=O)CCC#N

{"atoms": ["C", "O", "C", "C", "O", "C", "C", "C", "N", "H", "H", "H", "H", "H", "H", "H", "H", "H"],
 "positions": [[-1.298, 1.739, -0.981], [-0.706, 1.0, 0.15], [-0.324, -0.162, -0.336], [-1.521, -1.087, -0.736], [-1.445, -2.208, -1.375], [0.311, -1.006, 0.856], [1.455, -0.295, 1.484], [2.631, 0.08, 0.495], [3.254, 0.189, -0.575], [-1.939, 1.392, -1.725], [-0.32, 1.841, -1.785], [-1.547, 2.404, -0.449], [0.526, -0.216, -1.09], [-2.444, -1.007, -0.375], [-0.313, -1.171, 1.719], [0.78, -2.011, 0.453], [1.083, 1.045, 1.549], [2.013, -0.646, 2.179]],
 "displacements": [[-0.171, 0.006, 0.045], [0.063, 0.055, 0.055], [0.035, 0.188, -0.059], [0.036, 0.122, -0.097], [0.029, 0.034, -0.122], [-0.041, -0.027, -0.055], [-0.069, -0.17, 0.09], [0.121, -0.01, 0.16], [-0.005, -0.062, -0.044], [0.025, 0.099, -0.151], [-0.041, -0.005, -0.081], [-0.122, -0.302, 0.199], [0.207, 0.097, 0.048], [0.081, -0.176, -0.116], [0.041, -0.082, -0.017], [0.09, -0.039, -0.168], [-0.078, 0.196, -0.17], [-0.006, -0.043, -0.059]],
 "forces": [[8.725, -7.236, -6.442], [-1.877, 1.344, -1.539], [1.501, -5.991, 0.59], [4.132, -4.921, -3.718], [0.791, 4.139, 1.799], [1.793, -1.77, -1.155], [-0.92, 8.767, -6.672], [1.337, -0.664, -6.107], [-3.151, -0.358, 6.185], [-1.986, -1.797, -0.004], [-2.257, 0.8, 2.366], [-3.795, 10.48, 5.438], [-1.218, 0.685, 0.226], [-3.825, 1.711, 2.038], [-0.962, -0.393, -0.201], [-1.535, 1.72, 0.603], [0.923, -4.092, 0.919], [2.325, -2.423, 5.676]],
 "work": [[0.913], [0.064], [0.554], [0.045], [0.028], [-0.019], [1.014], [0.404], [0.117], [0.113], [0.052], [0.81], [0.087], [0.424], [0.002], [0.153], [0.515], [0.122]]}

Sum of the work: 5.400 eV. Energy above the relaxed shape: 5.771 eV

## NC(=O)OC(=O)CC(=O)O

{"atoms": ["N", "C", "O", "O", "C", "O", "C", "C", "O", "O", "H", "H", "H", "H", "H"],
 "positions": [[1.779, -0.341, 2.086], [0.627, 0.193, 2.247], [0.064, 0.523, 3.146], [0.078, 0.491, 0.889], [0.567, 0.299, -0.299], [1.716, -0.08, -0.511], [-0.447, 0.67, -1.296], [-1.426, -0.463, -1.446], [-1.287, -1.486, -0.995], [-2.41, -0.036, -2.344], [2.221, -0.589, 3.076], [2.298, -0.591, 1.239], [0.148, 0.823, -2.278], [-0.975, 1.558, -1.059], [-2.932, -0.954, -2.365]],
 "displacements": [[-0.057, 0.021, -0.049], [0.003, -0.015, 0.057], [0.075, 0.05, -0.02], [0.039, -0.032, -0.056], [-0.023, -0.011, -0.029], [0.015, 0.011, -0.017], [-0.039, 0.008, 0.042], [-0.024, -0.001, 0.054], [0.044, 0.047, -0.03], [-0.027, 0.077, 0.005], [-0.035, 0.012, 0.063], [0.005, -0.074, -0.016], [0.036, 0.018, 0.004], [-0.032, -0.016, 0.024], [0.038, -0.077, 0.057]],
 "forces": [[5.18, -2.89, 3.999], [2.467, -0.708, -8.321], [-4.721, 2.296, 6.594], [-1.976, 0.476, 2.22], [2.679, -0.306, 0.517], [-1.258, 0.195, -0.591], [1.551, -0.235, -2.668], [-0.065, 7.609, -3.983], [-0.09, -6.684, 2.684], [-1.043, -4.395, 1.295], [-1.054, 0.633, -3.178], [-0.988, 0.488, 0.246], [-1.348, -0.289, 1.344], [-0.269, 0.855, 0.327], [0.935, 2.954, -0.483]],
 "work": [[0.276], [0.228], [0.186], [0.108], [0.037], [0.003], [0.087], [0.111], [0.199], [0.152], [0.078], [0.022], [0.024], [-0.001], [0.11]]}

Sum of the work: 1.620 eV. Energy above the relaxed shape: 1.638 eV

## O=C(O)C[C@H](CB(O)O)C(=O)O

{"atoms": ["O", "C", "O", "C", "C", "C", "B", "O", "O", "C", "O", "O", "H", "H", "H", "H", "H", "H", "H", "H", "H"],
 "positions": [[-1.852, -1.099, -1.373], [-2.035, -0.005, -0.891], [-3.174, 0.648, -0.858], [-0.999, 0.847, -0.217], [0.431, 0.347, -0.421], [1.051, -0.264, 0.846], [0.417, -1.615, 1.397], [-0.473, -2.384, 0.734], [0.8, -2.093, 2.619], [1.313, 1.476, -0.906], [1.041, 2.648, -0.899], [2.499, 1.014, -1.348], [-3.849, -0.033, -1.316], [-1.11, 1.867, -0.582], [-1.26, 0.881, 0.843], [0.442, -0.407, -1.211], [2.107, -0.473, 0.652], [1.042, 0.493, 1.638], [-0.776, -2.048, -0.116], [1.435, -1.531, 3.06], [3.012, 1.788, -1.611]],
 "displacements": [[0.0, 0.0, 0.0], [0.0, 0.0, 0.0], [0.062, 0.062, 0.041], [0.0, 0.0, 0.0], [0.0, 0.0, 0.0], [0.0, 0.0, 0.0], [0.0, 0.0, 0.0], [0.0, 0.0, 0.0], [0.0, 0.0, 0.0], [0.0, 0.0, 0.0], [0.0, 0.0, 0.0], [0.0, 0.0, 0.0], [0.0, 0.0, 0.0], [0.0, 0.0, 0.0], [0.0, 0.0, 0.0], [0.0, 0.0, 0.0], [0.0, 0.0, 0.0], [0.0, 0.0, 0.0], [0.0, 0.0, 0.0], [0.0, 0.0, 0.0], [0.0, 0.0, 0.0]],
 "forces": [[-0.438, 0.013, -0.092], [1.414, 0.408, 0.505], [-3.335, -2.56, -1.924], [0.476, -0.147, 0.047], [0.018, 0.067, 0.028], [0.009, 0.001, 0.01], [0.019, 0.018, -0.004], [-0.016, -0.029, -0.01], [-0.009, -0.009, 0.001], [-0.02, -0.069, 0.019], [-0.006, 0.054, -0.002], [0.05, 0.006, -0.013], [1.811, 2.274, 1.432], [0.014, -0.021, -0.007], [0.011, -0.009, 0.003], [-0.007, 0.0, 0.001], [0.015, -0.008, 0.003], [-0.003, 0.001, -0.001], [0.0, 0.01, 0.004], [0.005, 0.01, 0.004], [-0.007, -0.007, -0.005]],
 "work": [[0.0], [0.0], [0.222], [0.0], [0.0], [0.0], [0.0], [0.0], [0.0], [0.0], [0.0], [0.0], [0.0], [0.0], [0.0], [0.0], [0.0], [0.0], [0.0], [0.0], [0.0]]}

Sum of the work: 0.222 eV. Energy above the relaxed shape: 0.241 eV

## FC(F)/C=C/C=C/C1CC1

{"atoms": ["F", "C", "F", "C", "C", "C", "C", "C", "C", "C", "H", "H", "H", "H", "H", "H", "H", "H", "H", "H"],
 "positions": [[-1.047, -4.525, 1.235], [0.079, -3.781, 1.048], [0.915, -4.098, 2.077], [-0.244, -2.335, 1.068], [0.022, -1.54, 0.025], [-0.277, -0.121, -0.017], [0.001, 0.646, -1.079], [-0.233, 2.101, -1.181], [0.84, 3.052, -0.699], [-0.468, 2.949, 0.033], [0.549, -4.104, 0.12], [-0.711, -1.96, 1.97], [0.491, -1.968, -0.855], [-0.748, 0.31, 0.859], [0.455, 0.177, -1.948], [-0.79, 2.446, -2.175], [1.035, 3.937, -1.285], [1.704, 2.607, -0.229], [-0.458, 2.469, 0.999], [-1.165, 3.767, -0.058]],
 "displacements": [[0.0, 0.0, 0.0], [0.0, 0.0, 0.0], [0.0, 0.0, 0.0], [0.0, 0.0, 0.0], [0.0, 0.0, 0.0], [0.0, 0.0, 0.0], [0.0, 0.0, 0.0], [0.0, 0.0, 0.0], [0.0, 0.0, 0.0], [0.0, 0.0, 0.0], [0.0, 0.0, 0.0], [0.0, 0.0, 0.0], [0.0, 0.0, 0.0], [0.0, 0.0, 0.0], [0.0, 0.0, 0.0], [-0.051, 0.032, -0.09], [0.0, 0.0, 0.0], [0.0, 0.0, 0.0], [0.0, 0.0, 0.0], [0.0, 0.0, 0.0]],
 "forces": [[0.0, -0.002, -0.005], [-0.01, 0.022, 0.005], [0.01, -0.002, 0.007], [-0.016, 0.005, 0.013], [0.011, -0.002, -0.015], [-0.022, -0.005, 0.05], [-0.037, 0.07, -0.129], [-1.152, 0.709, -2.064], [0.001, 0.049, -0.084], [-0.054, 0.012, -0.039], [0.001, -0.01, -0.008], [0.007, -0.005, -0.005], [-0.001, 0.004, -0.004], [0.002, -0.004, -0.006], [0.003, 0.001, 0.004], [1.262, -0.807, 2.26], [-0.004, -0.017, 0.022], [0.001, -0.01, -0.005], [-0.009, -0.008, -0.005], [0.006, 0.0, 0.006]],
 "work": [[0.0], [0.0], [0.0], [0.0], [0.0], [0.0], [0.0], [0.0], [0.0], [0.0], [0.0], [0.0], [0.0], [0.0], [0.0], [0.147], [0.0], [0.0], [0.0], [0.0]]}

Sum of the work: 0.147 eV. Energy above the relaxed shape: 0.162 eV

## O=C[C@H](Br)/C=C\[SiH3]

{"atoms": ["O", "C", "C", "Br", "C", "C", "Si", "H", "H", "H", "H", "H", "H", "H"],
 "positions": [[-2.341, 1.209, -1.516], [-2.361, 0.337, -0.65], [-1.138, 0.12, 0.168], [-1.863, 0.386, 2.116], [0.047, 1.016, -0.122], [1.226, 0.559, -0.068], [2.042, -1.068, 0.097], [-3.225, -0.226, -0.394], [-0.864, -0.966, 0.21], [-0.235, 1.999, -0.211], [1.987, 1.38, -0.367], [2.746, -1.498, -1.08], [2.868, -1.061, 1.33], [0.909, -2.104, 0.416]],
 "displacements": [[0.029, -0.004, -0.011], [-0.014, -0.031, -0.001], [-0.001, 0.021, -0.053], [-0.07, -0.005, 0.06], [0.027, 0.029, -0.067], [-0.071, -0.028, 0.048], [0.035, 0.043, -0.06], [-0.004, 0.042, 0.04], [0.025, -0.008, 0.015], [0.004, -0.027, 0.009], [-0.034, 0.014, -0.03], [-0.013, 0.027, -0.037], [-0.068, 0.007, 0.029], [-0.046, 0.004, -0.014]],
 "forces": [[-0.487, -1.219, 0.757], [1.285, 2.432, -1.154], [0.372, -1.203, 1.185], [0.524, -0.034, -1.175], [-5.339, -1.611, 1.312], [6.141, 1.033, -1.515], [-1.82, -1.483, 1.692], [-0.984, -0.679, 0.056], [-0.235, 1.0, -0.036], [-0.231, 2.255, -0.553], [-0.843, -1.246, 0.717], [0.428, 0.004, -0.539], [0.156, 0.081, -0.351], [1.033, 0.673, -0.398]],
 "work": [[0.009], [0.046], [0.044], [0.054], [0.139], [0.269], [0.114], [0.011], [0.007], [0.033], [0.005], [-0.007], [0.01], [0.02]]}

Sum of the work: 0.755 eV. Energy above the relaxed shape: 0.777 eV